# Conformers (computed, gas phase, atoms numbered as in the SMILES, hydrogens last, ±0.4 kJ/mol)

## C=C(CO/C=C/C1CCC1)c1cccs1

conformer: shape | ΔE (kJ/mol)
1: C1-C2-C3-O4 -8°; C2-C3-O4-C5 -81°; C3-O4-C5-C6 7°; C5-C6-C7-C8 129°; C1-C2-C11-C12 -175° | 0.0
2: C1-C2-C3-O4 119°; C2-C3-O4-C5 174°; C3-O4-C5-C6 2°; C5-C6-C7-C8 127°; C1-C2-C11-C12 -27° | 3.3
3: C1-C2-C3-O4 119°; C2-C3-O4-C5 177°; C3-O4-C5-C6 1°; C5-C6-C7-C8 128°; C1-C2-C11-C12 -23° | 3.4
4: C1-C2-C3-O4 -115°; C2-C3-O4-C5 -174°; C3-O4-C5-C6 -2°; C5-C6-C7-C8 -130°; C1-C2-C11-C12 -28° | 7.5
5: C1-C2-C3-O4 115°; C2-C3-O4-C5 179°; C3-O4-C5-C6 1°; C5-C6-C7-C8 -58°; C1-C2-C11-C12 -178° | 8.6

## C=C(CO/C=C\C1CCC1)c1cccs1

1: C1-C2-C3-O4 -126°; C2-C3-O4-C5 62°; C3-O4-C5-C6 -139°; C5-C6-C7-C8 117°; C1-C2-C11-C12 -170° | 0.0
2: C1-C2-C3-O4 1°; C2-C3-O4-C5 81°; C3-O4-C5-C6 -171°; C5-C6-C7-C8 -128°; C1-C2-C11-C12 -31° | 2.7
3: C1-C2-C3-O4 -1°; C2-C3-O4-C5 -82°; C3-O4-C5-C6 161°; C5-C6-C7-C8 -127°; C1-C2-C11-C12 28° | 2.9
4: C1-C2-C3-O4 -117°; C2-C3-O4-C5 -170°; C3-O4-C5-C6 169°; C5-C6-C7-C8 -71°; C1-C2-C11-C12 178° | 3.9
5: C1-C2-C3-O4 121°; C2-C3-O4-C5 159°; C3-O4-C5-C6 -152°; C5-C6-C7-C8 -132°; C1-C2-C11-C12 -12° | 5.6